**Geometry and vibrations, computed (gas phase, Å, at the energy minimum)**

Cc1ccc(C(/C=N\O)=C\c2cnncn2)c(C#N)c1, C14H11N5O

Harmonic vibrations (cm^-1): 8, 23, 28, 39, 57, 74, 102, 122, 138, 161, 177, 201, 236, 261, 330, 340, 362, 384, 390, 408, 464, 481, 507, 531, 560, 573, 596, 637, 673, 695, 699, 724, 760, 803, 829, 845, 886, 909, 917, 931, 933, 940, 963, 984, 985, 1004, 1023, 1055, 1065, 1068, 1136, 1146, 1178, 1232, 1259, 1271, 1282, 1301, 1316, 1341, 1354, 1382, 1420, 1422, 1434, 1473, 1495, 1503, 1540, 1556, 1590, 1608, 1651, 1660, 1678, 2276, 3044, 3112, 3134, 3175, 3176, 3191, 3193, 3193, 3202, 3227, 3831
Zero-point energy: 603 kJ/mol
Entropy at 298.15 K (vibrations below 60 cm^-1 counted as 60): 576.3 J/(mol K)
Rotational constants (GHz): 0.398, 0.310, 0.211

31
Cc1ccc(C(/C=N\O)=C\c2cnncn2)c(C#N)c1
H 1.90 -2.66 -0.49
C -2.95 0.02 0.13
C -1.29 1.50 -0.96
N 0.30 -0.94 -2.99
C 2.28 -3.24 2.15
H -1.17 -0.12 2.41
C 0.30 -1.07 -1.84
H 3.11 2.14 -0.28
H -3.08 -1.01 0.45
C 0.32 -1.22 -0.41
C -1.58 0.44 -0.18
H 2.96 -3.65 1.40
H 0.45 -1.67 3.41
O -3.93 2.01 -0.22
C 2.24 2.32 -0.90
C 0.42 -1.55 2.33
N 2.44 3.07 -1.98
N -4.06 0.67 0.15
H 2.88 -2.75 2.91
H -2.11 2.05 -1.40
H 1.76 -4.07 2.62
C 1.30 -2.28 1.53
C 1.24 -2.11 0.16
N 1.09 1.77 -0.49
H -0.61 3.02 -3.09
H -4.82 2.34 -0.09
N 1.39 3.32 -2.77
C 0.22 2.80 -2.43
C -0.50 -0.68 1.77
C 0.05 2.01 -1.28
C -0.55 -0.48 0.39

Cc1ccc([C@@H](C=O)C2CCCCC2)cc1Br, C15H19BrO

Harmonic vibrations (cm^-1): 23, 44, 46, 77, 101, 130, 141, 161, 165, 210, 224, 230, 270, 274, 312, 333, 357, 416, 429, 439, 445, 454, 526, 552, 602, 677, 709, 724, 761, 800, 821, 834, 856, 872, 906, 907, 916, 933, 960, 967, 982, 1017, 1044, 1059, 1064, 1065, 1072, 1099, 1125, 1130, 1157, 1171, 1209, 1214, 1242, 1246, 1264, 1294, 1301, 1307, 1310, 1321, 1341, 1369, 1371, 1379, 1388, 1390, 1409, 1416, 1422, 1432, 1485, 1488, 1490, 1492, 1497, 1497, 1510, 1526, 1605, 1649, 1773, 2925, 2997, 2999, 3014, 3016, 3021, 3024, 3031, 3042, 3073, 3074, 3076, 3080, 3094, 3108, 3134, 3172, 3188, 3189
Zero-point energy: 804 kJ/mol
Entropy at 298.15 K (vibrations below 60 cm^-1 counted as 60): 549.5 J/(mol K)
Rotational constants (GHz): 0.601, 0.179, 0.176

36
Cc1ccc([C@@H](C=O)C2CCCCC2)cc1Br
H -0.45 -3.59 2.37
C -0.66 -1.68 -0.96
H 1.18 -1.82 1.87
C 0.25 3.91 0.46
H 2.71 -1.53 -1.54
H -1.42 3.04 1.52
H -2.31 -4.89 1.85
H 0.53 3.66 -1.66
H 2.08 -0.24 0.42
C -0.51 -3.05 1.44
H -1.49 2.86 -0.22
H 2.36 2.01 -1.52
C -1.58 -2.67 -0.65
H -3.54 -4.08 0.87
H -2.49 -5.26 0.13
C 0.35 -1.35 -0.05
H -0.97 0.70 0.85
H -0.22 4.89 0.35
C -0.81 2.84 0.64
C 1.33 -0.25 -0.37
H 0.43 1.40 1.64
H -0.73 -1.16 -1.90
Br -2.92 -3.06 -1.93
C -2.52 -4.47 0.87
C -0.19 1.45 0.74
C 0.68 1.14 -0.48
C 2.03 -0.67 -1.65
C 1.13 3.61 -0.75
C 0.41 -2.06 1.15
H 0.05 1.15 -1.37
H 0.87 3.96 1.35
C 1.75 2.22 -0.64
C -1.53 -3.39 0.55
O 1.84 -0.17 -2.73
H 1.92 4.36 -0.85
H 2.42 2.19 0.23

Cc1ccc([C@@H](Cl)Br)nc1NNC(=O)OC/C=N\C1CCCCC1, C16H22BrClN4O2

Harmonic vibrations (cm^-1): 6, 10, 22, 27, 38, 57, 66, 83, 99, 111, 127, 157, 160, 184, 191, 196, 218, 226, 276, 278, 294, 297, 315, 346, 362, 383, 395, 421, 450, 461, 480, 516, 526, 557, 572, 594, 604, 626, 663, 691, 712, 749, 756, 779, 790, 791, 812, 818, 833, 839, 845, 846, 889, 894, 949, 959, 971, 993, 1001, 1032, 1044, 1047, 1057, 1062, 1066, 1077, 1097, 1104, 1133, 1139, 1167, 1182, 1184, 1194, 1230, 1251, 1269, 1271, 1278, 1296, 1306, 1314, 1317, 1342, 1359, 1361, 1362, 1372, 1390, 1394, 1400, 1412, 1418, 1418, 1453, 1460, 1479, 1481, 1488, 1490, 1494, 1495, 1505, 1508, 1511, 1555, 1644, 1650, 1716, 1814, 2990, 3010, 3017, 3026, 3026, 3039, 3041, 3071, 3074, 3075, 3078, 3086, 3089, 3092, 3096, 3133, 3141, 3166, 3183, 3226, 3603, 3614
Zero-point energy: 989 kJ/mol
Entropy at 298.15 K (vibrations below 60 cm^-1 counted as 60): 687.4 J/(mol K)
Rotational constants (GHz): 0.247, 0.112, 0.093

46
Cc1ccc([C@@H](Cl)Br)nc1NNC(=O)OC/C=N\C1CCCCC1
H -1.02 -1.03 -6.02
C 1.21 3.26 1.28
C -1.53 -1.10 -5.06
H 1.01 -2.09 -5.33
H 0.18 3.51 1.01
N -0.48 -2.76 -1.85
H -1.74 -0.08 -4.72
C 1.35 -2.94 -3.38
H 1.56 5.19 2.19
H 1.94 2.09 4.32
N -2.48 -1.74 -2.43
N -2.79 -1.70 -1.08
H 0.69 0.40 3.17
C -0.69 -1.83 -4.07
H 2.34 1.51 1.82
C 0.59 -2.27 -4.35
H -0.22 4.07 3.51
H 2.35 -3.28 -3.59
C 0.76 -3.16 -2.15
H -2.81 -0.91 -2.91
H -1.15 -1.31 2.79
N -0.93 1.65 2.63
H 1.83 3.46 0.40
O -1.24 -0.05 -0.66
C 1.29 1.78 1.63
H 1.16 4.42 4.54
O -2.02 -1.39 0.99
H -3.01 -2.60 -0.71
C 1.65 4.13 2.45
C -1.17 -2.11 -2.77
H 0.94 1.17 0.80
H 0.75 -4.32 -0.37
C -1.13 -0.71 1.89
H -2.66 0.86 1.95
Cl 2.71 -4.95 -1.47
H -0.13 -0.73 1.46
C -1.93 -0.96 -0.28
C 0.91 2.34 4.06
C 1.46 -3.80 -0.99
H 2.71 3.94 2.66
C 0.82 3.82 3.70
C 0.49 1.44 2.89
H 0.29 2.12 4.92
Br 2.22 -2.42 0.16
H -2.48 -1.60 -5.22
C -1.61 0.69 2.17

Cc1ccc(C(F)F)c(CO)c1Cc1ncc(F)[nH]1, C13H13F3N2O

Harmonic vibrations (cm^-1): 38, 50, 62, 85, 92, 125, 168, 182, 192, 196, 208, 242, 263, 308, 334, 355, 381, 414, 436, 459, 471, 475, 506, 532, 597, 606, 633, 645, 653, 682, 719, 758, 777, 793, 813, 818, 841, 869, 932, 969, 987, 1003, 1023, 1040, 1054, 1059, 1065, 1066, 1110, 1145, 1187, 1199, 1206, 1242, 1268, 1271, 1284, 1297, 1327, 1330, 1375, 1389, 1416, 1426, 1426, 1461, 1465, 1481, 1492, 1498, 1514, 1520, 1547, 1569, 1633, 1647, 1654, 3036, 3083, 3104, 3109, 3116, 3133, 3136, 3156, 3175, 3192, 3283, 3444, 3817
Zero-point energy: 653 kJ/mol
Entropy at 298.15 K (vibrations below 60 cm^-1 counted as 60): 544.8 J/(mol K)
Rotational constants (GHz): 0.578, 0.262, 0.206

32
Cc1ccc(C(F)F)c(CO)c1Cc1ncc(F)[nH]1
H 0.45 1.08 -2.41
H -2.26 3.65 0.93
C -1.47 -2.53 0.70
H -0.21 2.61 -1.90
H 2.36 0.42 -0.31
C -0.68 0.99 -0.57
H -1.85 -3.03 -0.20
H 0.57 -0.82 -2.16
F 4.47 -0.48 1.06
N 1.96 -2.72 0.01
H -2.97 -0.75 2.02
C 3.45 -1.19 0.60
C -1.63 3.23 0.16
C 1.58 -1.55 -0.44
H -0.13 -2.24 -1.42
C -1.55 1.74 0.24
C -2.33 -0.27 1.30
C -1.48 -1.04 0.52
C -2.36 1.12 1.16
F -2.10 3.66 -1.05
C 0.24 1.70 -1.54
H -3.02 1.71 1.78
O 1.52 1.99 -0.95
H 1.37 2.70 -0.32
F -0.39 3.81 0.29
C 3.16 -2.51 0.67
H 3.71 -3.30 1.14
H -0.46 -2.91 0.87
C -0.64 -0.41 -0.42
C 0.32 -1.27 -1.20
H -2.10 -2.82 1.53
N 2.46 -0.57 -0.10

Cc1ccc(C(N)=O)cc1C(=O)Nc1cccnc1CCO, C16H17N3O3

Harmonic vibrations (cm^-1): 32, 44, 48, 63, 83, 96, 104, 122, 136, 153, 171, 188, 208, 210, 264, 277, 304, 329, 335, 340, 380, 398, 426, 445, 464, 472, 502, 548, 559, 581, 590, 595, 612, 623, 681, 702, 740, 748, 768, 782, 787, 807, 821, 842, 847, 887, 891, 942, 956, 966, 977, 991, 1000, 1023, 1048, 1063, 1085, 1098, 1100, 1104, 1135, 1160, 1179, 1187, 1209, 1240, 1259, 1269, 1277, 1290, 1312, 1330, 1333, 1350, 1376, 1393, 1423, 1439, 1444, 1466, 1471, 1485, 1493, 1495, 1530, 1539, 1596, 1616, 1628, 1630, 1659, 1664, 1730, 1742, 3025, 3039, 3051, 3073, 3119, 3126, 3135, 3175, 3178, 3191, 3205, 3231, 3245, 3411, 3604, 3706, 3740
Zero-point energy: 825 kJ/mol
Entropy at 298.15 K (vibrations below 60 cm^-1 counted as 60): 608.7 J/(mol K)
Rotational constants (GHz): 0.443, 0.192, 0.146

39
Cc1ccc(C(N)=O)cc1C(=O)Nc1cccnc1CCO
H -0.00 -4.38 -0.27
H 2.31 -1.28 2.59
C -1.59 -0.50 -0.20
C 2.16 2.46 -0.28
O -0.14 2.05 -0.74
C -3.04 -1.57 -1.77
O 1.09 -2.37 1.09
C -0.68 -1.55 -0.29
C -0.97 -2.66 -1.09
H -5.33 -0.25 -1.23
H 3.97 -0.09 4.03
N 3.45 2.31 1.74
C 2.63 -0.27 2.37
H 0.49 3.41 0.70
H -3.92 -1.58 -2.40
C 2.57 1.68 0.96
C -3.57 0.76 -0.89
C -0.03 -3.83 -1.20
O -3.08 1.84 -0.60
H 2.26 1.83 -1.17
C -2.76 -0.48 -0.95
H 0.60 0.50 -0.13
H -1.07 2.30 -0.63
H 0.74 3.90 -0.98
C 3.92 1.68 2.82
H 4.62 2.24 3.43
C 0.60 -1.43 0.49
C 0.76 3.06 -0.29
H -2.38 -3.48 -2.47
H -0.35 -4.49 -2.00
H 2.88 3.27 -0.36
C -2.16 -2.65 -1.82
H -5.46 1.46 -1.12
C 3.55 0.39 3.16
N -4.88 0.65 -1.22
H -1.38 0.34 0.44
C 2.11 0.39 1.25
H 0.99 -3.50 -1.40
N 1.11 -0.17 0.44

Cc1ccc([C@@H](Nc2ncns2)C(F)F)cc1C(=O)OC(N)=O, C13H12F2N4O3S

Harmonic vibrations (cm^-1): 17, 20, 32, 35, 40, 47, 70, 79, 83, 112, 134, 166, 190, 210, 216, 243, 275, 284, 302, 310, 331, 334, 349, 404, 435, 460, 477, 490, 522, 556, 559, 584, 598, 636, 657, 663, 686, 708, 740, 756, 771, 781, 804, 815, 853, 868, 870, 898, 929, 931, 950, 986, 1023, 1030, 1064, 1083, 1105, 1122, 1151, 1164, 1179, 1205, 1216, 1240, 1258, 1263, 1305, 1313, 1318, 1351, 1355, 1356, 1414, 1416, 1425, 1442, 1467, 1489, 1495, 1538, 1550, 1564, 1596, 1620, 1664, 1774, 1863, 3055, 3064, 3130, 3134, 3138, 3181, 3196, 3214, 3225, 3565, 3649, 3735
Zero-point energy: 664 kJ/mol
Entropy at 298.15 K (vibrations below 60 cm^-1 counted as 60): 650.3 J/(mol K)
Rotational constants (GHz): 0.330, 0.135, 0.110

35
Cc1ccc([C@@H](Nc2ncns2)C(F)F)cc1C(=O)OC(N)=O
H 1.77 1.75 2.08
C 3.11 -2.59 1.17
C -0.96 -3.49 -2.26
H 3.29 -0.17 2.26
C -2.16 5.39 -0.94
C 1.53 0.83 1.56
H 3.45 -2.97 0.20
H -0.05 2.82 1.04
N -0.53 -4.75 -2.15
H -0.75 1.46 -1.34
O -0.35 -2.55 -1.42
N -2.32 5.29 -2.24
H 2.66 -3.44 1.69
C 0.38 0.75 0.79
H -2.46 2.57 1.57
C 2.39 -0.26 1.66
F -1.29 1.70 2.93
C 2.13 -1.47 1.01
H -2.39 6.31 -0.44
C -1.75 1.75 1.66
C -1.50 3.33 -1.04
H -0.80 -0.55 -0.45
O 1.13 -3.86 -0.31
N -1.70 4.33 -0.21
H -0.96 -5.43 -2.75
C -0.56 1.92 0.71
O -1.81 -3.08 -3.00
F -2.40 0.59 1.41
C 0.96 -1.54 0.23
C 0.10 -0.45 0.14
C 0.62 -2.79 -0.50
S -1.88 3.75 -2.67
H 3.97 -2.25 1.73
H 0.20 -4.99 -1.50
N -1.05 2.11 -0.64